A relaxed molecule: calculated positions (Å); atoms in the order of the SMILES, hydrogens last

O=C(/C=C/[C@H](O)CCO)CCO:

26
O=C(/C=C/[C@H](O)CCO)CCO
O 0.063 -2.201 1.510
C 0.689 -1.156 1.561
C 0.614 -0.138 0.487
C -0.154 -0.327 -0.590
C -0.316 0.648 -1.711
O 0.544 1.773 -1.593
C -1.742 1.180 -1.748
C -2.000 2.042 -2.962
O -1.845 1.218 -4.113
C 1.591 -0.834 2.729
C 1.512 -1.870 3.834
O 1.945 -3.143 3.402
H 1.189 0.772 0.604
H -0.721 -1.250 -0.661
H -0.127 0.131 -2.656
H 1.443 1.483 -1.765
H -1.916 1.762 -0.841
H -2.436 0.339 -1.750
H -1.293 2.873 -2.982
H -3.015 2.446 -2.914
H -1.927 1.767 -4.894
H 1.328 0.159 3.103
H 2.614 -0.760 2.348
H 0.488 -1.917 4.217
H 2.164 -1.582 4.656
H 1.312 -3.415 2.730

Bonds of each atom but hydrogen, with their lengths:
O1: C2 1.219
C2: O1 1.219, C3 1.482, C10 1.510
C3: C2 1.482, C4 1.336, H13 1.083
C4: C3 1.336, C5 1.494, H14 1.086
C5: C4 1.494, O6 1.421, C7 1.522, H15 1.094
O6: C5 1.421, H16 0.960
C7: C5 1.522, C8 1.511, H17 1.092, H18 1.090
C8: C7 1.511, O9 1.424, H19 1.091, H20 1.094
O9: C8 1.424, H21 0.958
C10: C2 1.510, C11 1.517, H22 1.093, H23 1.094
C11: C10 1.517, O12 1.412, H24 1.094, H25 1.088
O12: C11 1.412, H26 0.962

Double bonds: O1=C2, C3=C4

C5 [C@H]: H15, O6, C7 anticlockwise seen from C4
C3=C4 E: C2 and C5 on opposite sides